## Bonds broken and formed (calculated, isolated molecules, 298.15 K, bond dissociation enthalpies in kJ/mol, ±2 kJ/mol)

O=C1CCCCC1[N+](=O)[O-] + O → O=C1CCCCC1O + O=[NH+][O-]: ΔH 35.8 kJ/mol
  broken: C-N in O=C1CCCCC1[N+](=O)[O-] 210.4, O-H in O 496.4
  formed: C-O in O=C1CCCCC1O 376.5, N-H in O=[NH+][O-] 294.5